# Bond dissociation enthalpies, computed (gas phase, 298.15 K, ±0.4 kcal/mol)

## FCCC(F)F

bond,radicals formed,bond dissociation enthalpy (kcal/mol)
C-F,fluorine atom ([F]) + [CH2]CC(F)F,112.7
C-C,[CH2]F + [CH2]C(F)F,94.1
C-C,[CH2]CF + F[CH]F,96.4
C-F,F[CH]CCF + fluorine atom ([F]),121.8
C-H,F[CH]CC(F)F + hydrogen atom ([H]),100.2
C-H,FC[CH]C(F)F + hydrogen atom ([H]),103.5
C-H,FCC[C](F)F + hydrogen atom ([H]),102.2

## FCCC1CC1

bond,radicals formed,bond dissociation enthalpy (kcal/mol)
C-F,fluorine atom ([F]) + [CH2]CC1CC1,113.2
C-C,[CH2]F + [CH2]C1CC1,89.2
C-C,[CH2]CF + [CH]1CC1,99.4
C-H,F[CH]CC1CC1 + hydrogen atom ([H]),99.7
C-H,FC[CH]C1CC1 + hydrogen atom ([H]),97.4
C-H,FCC[C]1CC1 + hydrogen atom ([H]),106.6
C-H,FCCC1[CH]C1 + hydrogen atom ([H]),108.8

## FCC[SiH3]

bond,radicals formed,bond dissociation enthalpy (kcal/mol)
C-F,fluorine atom ([F]) + [CH2]C[SiH3],111.1
C-C,[CH2]F + [CH2][SiH3],89.4
C-Si,[CH2]CF + [SiH3],86.9
C-H,F[CH]C[SiH3] + hydrogen atom ([H]),98.4
C-H,FC[CH][SiH3] + hydrogen atom ([H]),98.0
Si-H,FCC[SiH2] + hydrogen atom ([H]),92.5

## N#CCC(F)C(F)F

bond,radicals formed,bond dissociation enthalpy (kcal/mol)
C-C,[C]#N + [CH2]C(F)C(F)F,119.1
C-C,[CH2]C#N + F[CH]C(F)F,84.2
C-F,N#CC[CH]C(F)F + fluorine atom ([F]),112.0
C-C,N#CC[CH]F + F[CH]F,93.7
C-F,N#CCC(F)[CH]F + fluorine atom ([F]),119.0
C-H,N#C[CH]C(F)C(F)F + hydrogen atom ([H]),95.4
C-H,N#CC[C](F)C(F)F + hydrogen atom ([H]),101.3
C-H,N#CCC(F)[C](F)F + hydrogen atom ([H]),102.6

## NCC(F)Cl

bond,radicals formed,bond dissociation enthalpy (kcal/mol)
C-N,amino radical ([NH2]) + [CH2]C(F)Cl,87.6
C-C,[CH2]N + F[CH]Cl,86.1
C-F,NC[CH]Cl + fluorine atom ([F]),112.7
C-Cl,NC[CH]F + chlorine atom ([Cl]),86.6
N-H,[NH]CC(F)Cl + hydrogen atom ([H]),102.1
C-H,N[CH]C(F)Cl + hydrogen atom ([H]),91.2
C-H,NC[C](F)Cl + hydrogen atom ([H]),98.6

## NCCC(F)S

bond,radicals formed,bond dissociation enthalpy (kcal/mol)
C-N,amino radical ([NH2]) + [CH2]CC(F)S,86.1
C-C,[CH2]N + [CH2]C(F)S,82.8
C-C,[CH2]CN + F[CH]S,89.5
C-F,NCC[CH]S + fluorine atom ([F]),107.9
C-S,NCC[CH]F + sulfanyl radical ([SH]),75.7
N-H,[NH]CCC(F)S + hydrogen atom ([H]),99.3
C-H,N[CH]CC(F)S + hydrogen atom ([H]),92.1
C-H,NC[CH]C(F)S + hydrogen atom ([H]),99.4
C-H,NCC[C](F)S + hydrogen atom ([H]),95.9
S-H,NCCC(F)[S] + hydrogen atom ([H]),84.6

## O=C(O)CC(F)Br

bond,radicals formed,bond dissociation enthalpy (kcal/mol)
C-O,O=[C]CC(F)Br + hydroxyl radical ([OH]),109.9
C-C,O=[C]O + [CH2]C(F)Br,90.1
C-C,[CH2]C(=O)O + F[CH]Br,87.2
C-F,O=C(O)C[CH]Br + fluorine atom ([F]),110.9
C-Br,O=C(O)C[CH]F + bromine atom ([Br]),70.0
O-H,[O]C(=O)CC(F)Br + hydrogen atom ([H]),111.4
C-H,O=C(O)[CH]C(F)Br + hydrogen atom ([H]),95.2
C-H,O=C(O)C[C](F)Br + hydrogen atom ([H]),100.4

## O=C(O)CC(F)Cl

bond,radicals formed,bond dissociation enthalpy (kcal/mol)
C-O,O=[C]CC(F)Cl + hydroxyl radical ([OH]),110.0
C-C,O=[C]O + [CH2]C(F)Cl,91.8
C-C,[CH2]C(=O)O + F[CH]Cl,86.6
C-F,O=C(O)C[CH]Cl + fluorine atom ([F]),111.1
C-Cl,O=C(O)C[CH]F + chlorine atom ([Cl]),85.3
O-H,[O]C(=O)CC(F)Cl + hydrogen atom ([H]),111.4
C-H,O=C(O)[CH]C(F)Cl + hydrogen atom ([H]),96.7
C-H,O=C(O)C[C](F)Cl + hydrogen atom ([H]),99.4